**Calculated bonds broken and formed (gas phase, 298.15 K, bond dissociation enthalpies in kcal/mol, machine-learned potential, ±0.5 kcal/mol)**

COc1ccc(N)s1 + methane, C -> COc1ccc(C)s1 + ammonia, N; broken C-N in COc1ccc(N)s1 104.0, C-H in methane, C 104.7; formed C-C in COc1ccc(C)s1 108.3, N-H in ammonia, N 107.2; ΔH 208.7 - 215.5 = -6.8 kcal/mol

CCCOC(=O)CCc1ccccc1 + methane, C -> ethane, CC + CCOC(=O)CCc1ccccc1; broken C-C in CCCOC(=O)CCc1ccccc1 91.4, C-H in methane, C 104.7; formed C-C in ethane, CC 90.0, C-H in CCOC(=O)CCc1ccccc1 103.0; ΔH 196.1 - 193.0 = 3.1 kcal/mol